**Calculated electron affinities of radicals (isolated molecules, 298.15 K, from a machine-learned potential, ±0.02 eV)**

{"radical": "C#CC([O])C(O)CC(C)C", "anion": "C#CC([O-])C(O)CC(C)C", "electron_affinity_ev": 2.863}
{"radical": "C#CC(O)C([O])CC(C)C", "anion": "C#CC(O)C([O-])CC(C)C", "electron_affinity_ev": 2.879}
{"radical": "[C]#CC(O)C(O)CC(C)C", "anion": "[C-]#CC(O)C(O)CC(C)C", "electron_affinity_ev": 3.546}